## Proton affinities of CN(C)c1nc(C(C)(C)C)c[nH]1 (calculated, gas phase, 298.15 K, from a machine-learned potential, ±2 kJ/mol)

ion formed,atom,proton affinity (kJ/mol)
CN(C)c1[nH]cc(C(C)(C)C)[nH+]1,N,1008
C[NH+](C)c1nc(C(C)(C)C)c[nH]1,N,913